Relaxed molecules, calculated positions (Å). Atoms in the order of the SMILES, hydrogens last

CCC/C([SiH3])=N\O

Positions:
C1 -0.83 -0.93 2.29
C2 0.05 -0.70 1.08
C3 -0.53 0.37 0.15
C4 0.35 0.61 -1.04
Si5 0.01 -0.20 -2.69
N6 1.40 1.35 -1.03
O7 1.61 1.94 0.24
H8 -0.95 -0.02 2.88
H9 -1.83 -1.26 1.99
H10 -0.42 -1.70 2.95
H11 1.05 -0.38 1.40
H12 0.17 -1.63 0.52
H13 -0.65 1.31 0.70
H14 -1.52 0.06 -0.18
H15 1.09 0.10 -3.64
H16 -1.28 0.29 -3.21
H17 -0.11 -1.66 -2.49
H18 2.39 2.46 0.08

C=C[C@@H](OC(=O)CF)c1ccc(C#N)cc1

Positions:
C1 1.27 -3.06 -0.53
C2 1.49 -1.79 -0.85
C3 0.44 -0.74 -1.02
O4 -0.84 -1.36 -0.81
C5 -1.88 -0.74 -1.38
O6 -1.81 0.26 -2.05
C7 -3.20 -1.42 -1.09
F8 -3.05 -2.60 -0.42
C9 0.61 0.41 -0.05
C10 0.64 1.72 -0.52
C11 0.79 2.78 0.37
C12 0.90 2.52 1.74
C13 1.05 3.60 2.66
N14 1.18 4.48 3.41
C15 0.86 1.20 2.21
C16 0.72 0.16 1.31
H17 0.26 -3.43 -0.37
H18 2.09 -3.75 -0.42
H19 2.51 -1.43 -1.00
H20 0.47 -0.34 -2.04
H21 -3.70 -1.60 -2.04
H22 -3.80 -0.74 -0.49
H23 0.52 1.92 -1.57
H24 0.81 3.80 0.02
H25 0.95 1.01 3.27
H26 0.71 -0.87 1.67